## Computed enthalpies of isomers (gas phase, 298.15 K)

### C8H9NO5S (±3 kJ/mol)

isomer,ΔH relative to the lowest isomer listed (kJ/mol)
O=C(O)CNS(=O)(=O)c1cccc(O)c1,0.0
CS(=O)(=O)N(Oc1ccccc1)C(=O)O,175.2
CS(=O)(=O)CC(=O)O/N=C\c1ccco1,258.8
CS(=O)(=O)Oc1cccc(C[N+](=O)[O-])c1,300.4
CS(=O)(=O)/C=N/OC(=O)Cc1ccco1,300.8
CS(=O)(=O)OCc1ccc([N+](=O)[O-])cc1,304.5
CS(=O)(=O)c1cccc(OC[N+](=O)[O-])c1,354.2
CS(=O)(=O)COc1cccc([N+](=O)[O-])c1,361.0

### C11H15N5S2 (±1.2 kJ/mol)

isomer,ΔH relative to the lowest isomer listed (kJ/mol)
CNC[C@@H](C)/C(=N\c1cc(C)cs1)c1nnsn1,0.0
CNC[C@@H](C)/C(=N/c1cc(C)cs1)c1nnsn1,2.0

### C5H9Br (±1.2 kJ/mol)

isomer,ΔH relative to the lowest isomer listed (kJ/mol)
bromocyclopentane (BrC1CCCC1),0.0
C=C(C)[C@@H](C)Br,45.2
C=C(C)CCBr,55.3
C=CC[C@@H](C)Br,56.9
C=C[C@@H](Br)CC,58.4
CC/C=C/CBr,60.1
C=C[C@@H](C)CBr,62.6
C[C@@H]1CC[C@H]1Br,68.0
C[C@@H](Br)C1CC1,79.5
BrCC1CCC1,81.6

### C12H16O3S (±1.1 kJ/mol)

isomer,ΔH relative to the lowest isomer listed (kJ/mol)
CS(=O)(=O)[C@@H]1C[C@H](Cc2ccccc2)CO1,0.0
CS(=O)(=O)[C@@H]1C[C@@H](Cc2ccccc2)CO1,0.4

### C12H21N3O2 (±1.1 kJ/mol)

isomer,ΔH relative to the lowest isomer listed (kJ/mol)
CC[C@@]1(CCO)C[C@@H](COC)Cc2[nH]nnc21,0.0
CC[C@@]1(CCO)C[C@H](COC)Cc2[nH]nnc21,5.2

### C9H16O2S (±0.9 kJ/mol)

isomer,ΔH relative to the lowest isomer listed (kJ/mol)
CS[C@@H]1CCC[C@H](OC(C)=O)C1,0.0
CS[C@@H]1CCC[C@@H](OC(C)=O)C1,1.3